Heats of reaction, calculated (gas phase, 298.15 K, machine-learned potential, ±0.6 kcal/mol):

reaction: ΔH (kcal/mol)
- CP(C)(=O)C=CC#N + BrBr (bromine) -> CP(C)(=O)C(Br)C(Br)C#N: -19.4
- CP(C)(=O)C=CC#N + Br (hydrogen bromide) -> CP(C)(=O)C(Br)CC#N: -15.2
- CC(=O)NC1NCCO1 + O (water) -> CC(=O)O (acetic acid) + NC1NCCO1: 2.8
- CC(=O)NC1NCCO1 + C (methane) -> CC (ethane) + O=CNC1NCCO1: 9.5
- O=CC1CCCCCC1 + NO (hydroxylamine) -> ON=CC1CCCCCC1 + O (water): -12.3
- O=CC1CCCCCC1 + CO (methanol) -> COC(O)C1CCCCCC1: -11.2